**Calculated geometry (gas phase, Å, at the energy minimum)**

C[Si@@](CSC(N)=O)(c1nc(O)c([N+](=O)[O-])o1)[C@@H](C(N)=O)C(F)(F)F, C9H11F3N4O6SSi

35
C[Si@@](CSC(N)=O)(c1nc(O)c([N+](=O)[O-])o1)[C@@H](C(N)=O)C(F)(F)F C9H11F3N4O6SSi
H 1.1963 -0.3734 -1.9660
H 3.2735 0.5832 0.7884
C -2.4530 -1.0545 -0.3667
H -3.0118 -0.6538 -1.2133
C 1.6451 -2.9727 -1.9567
O -1.5748 2.0485 0.7633
H -0.3214 -0.0783 -2.8045
Si -0.7282 -0.3891 -0.3792
F -1.2610 -0.5597 2.6450
N 1.8689 -4.2652 -2.2693
O -2.7639 3.9815 2.2736
C 1.4253 -0.0089 1.3453
O 1.1842 0.9003 2.1162
C -1.2332 3.3565 0.7191
C -0.2477 3.5362 -0.2088
N 0.0420 2.3217 -0.7617
O 0.3671 4.6453 -0.5761
H 2.7318 -0.8783 0.0029
N 2.5886 -0.1424 0.6761
F -1.1102 -2.5962 1.9606
C -0.3945 -1.4868 2.2333
O -1.4454 5.4717 1.3674
C -0.7523 1.4772 -0.1529
H -2.4532 -2.1415 -0.4321
H -0.0171 5.3540 -0.0322
H 2.7516 -4.6676 -2.0121
H 1.2316 -4.7861 -2.8410
F 0.3989 -1.7861 3.2624
C 0.3820 -1.0697 1.0074
O 2.4351 -2.2877 -1.3347
H 0.8682 -1.9706 0.6283
H -2.9639 -0.7653 0.5509
S 0.0658 -2.3926 -2.5391
C 0.1465 -0.6622 -2.0118
N -1.8709 4.3125 1.5181

Rotational constants (GHz): 0.328, 0.138, 0.121

CC(=O)[C@@H](O)c1cccs1, C7H8O2S

18
CC(=O)[C@@H](O)c1cccs1 C7H8O2S
C -0.2885 -0.3402 -1.3153
H 1.2735 1.9394 -1.2720
H 2.8758 1.1460 -1.2703
O -0.6597 -1.6121 -1.7610
H -0.3027 -1.9481 1.0669
H 0.1672 -2.0379 -2.0319
C 1.2367 -0.2017 -1.3775
H -1.2469 -0.8903 3.2941
C -0.7722 -0.0917 0.0860
C 1.8507 1.0859 -0.9190
O 1.8890 -1.1369 -1.7878
C -1.6648 0.8985 2.1651
H -2.1067 1.5589 2.8911
H 1.8353 1.1160 0.1706
C -0.6947 -0.9461 1.1504
S -1.4810 1.4042 0.5406
H -0.7014 0.4328 -1.9763
C -1.2098 -0.3768 2.3462

Rotational constants (GHz): 2.113, 0.804, 0.730

O=C(O)/C=C\C(=O)Cc1ccc([N+](=O)[O-])cc1, C11H9NO5

26
O=C(O)/C=C\C(=O)Cc1ccc([N+](=O)[O-])cc1 C11H9NO5
H 0.8831 -0.7147 1.4125
O 0.1028 2.1952 0.4715
H 1.3969 -0.4861 -3.9769
O -1.2411 -0.0241 2.5770
H 0.6586 1.7007 4.6550
C 0.5707 -0.3201 -0.6773
C -0.7986 0.4568 3.5927
H 1.8619 2.4279 2.6767
C 1.0261 1.7455 2.5791
C 1.3459 -0.2324 -1.8305
C -0.7626 -0.7218 -0.7763
C -0.5108 -0.9509 -3.1357
H -2.0896 -0.3543 4.6688
H 2.3775 0.0854 -1.7604
O -2.2442 -1.6774 -4.4702
C 0.6632 1.3829 1.1662
H -1.3686 -0.7737 0.1179
C 0.3709 1.3534 3.6740
O -1.3296 0.2258 4.8043
C 0.8121 -0.5473 -3.0732
O -0.3637 -1.1848 -5.4246
C 1.1406 0.0336 0.6633
H 2.2328 0.0799 0.6226
N -1.0832 -1.2962 -4.4423
H -2.3386 -1.3599 -2.1068
C -1.3126 -1.0434 -2.0075

Rotational constants (GHz): 1.258, 0.196, 0.178

F/N=C/C=C/C(F)(F)F, C4H3F4N

12
F/N=C/C=C/C(F)(F)F C4H3F4N
C -0.0231 0.5159 -0.1655
H -2.2228 0.3355 -0.3927
C -1.3592 0.9848 -0.4834
F 1.6090 -1.6502 1.8619
H -0.6040 -1.4504 0.3748
N -1.4806 2.1951 -0.8746
C 1.5552 -1.2426 0.5885
C 0.1944 -0.7314 0.2526
F 2.5056 -0.3242 0.4188
H 0.7900 1.2182 -0.2810
F 1.8699 -2.2966 -0.1732
F -2.8344 2.4460 -1.1263

Rotational constants (GHz): 5.025, 0.563, 0.555